**Calculated conformers (gas phase, atoms numbered as in the SMILES, hydrogens last, ±0.1 kcal/mol)**

**C=C[C@@H](O)OC/C=C\OC(C)=O**

conformer	shape	ΔE (kcal/mol)
1	C1-C2-C3-O4 17°; C2-C3-O4-H17 55°; C2-C3-O5-C6 169°; C3-O5-C6-C7 -74°; O5-C6-C7-C8 115°	0.00
2	C1-C2-C3-O4 17°; C2-C3-O4-H17 53°; C2-C3-O5-C6 170°; C3-O5-C6-C7 179°; O5-C6-C7-C8 129°	0.88
3	C1-C2-C3-O4 17°; C2-C3-O4-H17 53°; C2-C3-O5-C6 168°; C3-O5-C6-C7 178°; O5-C6-C7-C8 123°	0.90
4	C1-C2-C3-O4 -127°; C2-C3-O4-H17 53°; C2-C3-O5-C6 169°; C3-O5-C6-C7 175°; O5-C6-C7-C8 130°	0.90
5	C1-C2-C3-O4 17°; C2-C3-O4-H17 55°; C2-C3-O5-C6 170°; C3-O5-C6-C7 91°; O5-C6-C7-C8 112°	1.63

**C=C[C@@H](O)OC/C=C/S**

conformer	shape	ΔE (kcal/mol)
1	C1-C2-C3-O4 16°; C2-C3-O4-H14 54°; C2-C3-O5-C6 170°; C3-O5-C6-C7 -72°; O5-C6-C7-C8 116°	0.00
2	C1-C2-C3-O4 17°; C2-C3-O4-H14 54°; C2-C3-O5-C6 171°; C3-O5-C6-C7 -70°; O5-C6-C7-C8 117°	0.25
3	C1-C2-C3-O4 17°; C2-C3-O4-H14 54°; C2-C3-O5-C6 169°; C3-O5-C6-C7 -176°; O5-C6-C7-C8 -120°	0.77
4	C1-C2-C3-O4 15°; C2-C3-O4-H14 55°; C2-C3-O5-C6 168°; C3-O5-C6-C7 176°; O5-C6-C7-C8 -2°	0.79
5	C1-C2-C3-O4 -126°; C2-C3-O4-H14 53°; C2-C3-O5-C6 170°; C3-O5-C6-C7 -175°; O5-C6-C7-C8 -122°	0.79

**C=C[C@@H](O)OC/C=C\S**

conformer	shape	ΔE (kcal/mol)
1	C1-C2-C3-O4 16°; C2-C3-O4-H14 55°; C2-C3-O5-C6 166°; C3-O5-C6-C7 -76°; O5-C6-C7-C8 123°	0.00
2	C1-C2-C3-O4 -126°; C2-C3-O4-H14 55°; C2-C3-O5-C6 166°; C3-O5-C6-C7 -77°; O5-C6-C7-C8 121°	0.08
3	C1-C2-C3-O4 15°; C2-C3-O4-H14 54°; C2-C3-O5-C6 169°; C3-O5-C6-C7 177°; O5-C6-C7-C8 139°	0.31
4	C1-C2-C3-O4 -125°; C2-C3-O4-H14 53°; C2-C3-O5-C6 172°; C3-O5-C6-C7 -174°; O5-C6-C7-C8 -139°	0.33
5	C1-C2-C3-O4 -126°; C2-C3-O4-H14 52°; C2-C3-O5-C6 169°; C3-O5-C6-C7 174°; O5-C6-C7-C8 138°	0.38

**C=C[C@@H](OC)OC/C=C\C(F)(F)F**

conformer	shape	ΔE (kcal/mol)
1	C1-C2-C3-O4 4°; C2-C3-O4-C5 -174°; C2-C3-O6-C7 -63°; C3-O6-C7-C8 -175°; O6-C7-C8-C9 138°	0.00
2	C1-C2-C3-O4 5°; C2-C3-O4-C5 -172°; C2-C3-O6-C7 -63°; C3-O6-C7-C8 -178°; O6-C7-C8-C9 158°	0.13
3	C1-C2-C3-O4 8°; C2-C3-O4-C5 -169°; C2-C3-O6-C7 -62°; C3-O6-C7-C8 -179°; O6-C7-C8-C9 -146°	0.19
4	C1-C2-C3-O4 -146°; C2-C3-O4-C5 -169°; C2-C3-O6-C7 -69°; C3-O6-C7-C8 165°; O6-C7-C8-C9 -144°	0.74
5	C1-C2-C3-O4 113°; C2-C3-O4-C5 -79°; C2-C3-O6-C7 171°; C3-O6-C7-C8 -79°; O6-C7-C8-C9 129°	0.82

**C=C[C@@H](OC)OC/C=C\CC(C)=O**

conformer	shape	ΔE (kcal/mol)
1	C1-C2-C3-O4 113°; C2-C3-O4-C5 -71°; C2-C3-O6-C7 178°; C3-O6-C7-C8 -65°; O6-C7-C8-C9 113°	0.00
2	C1-C2-C3-O4 6°; C2-C3-O4-C5 -171°; C2-C3-O6-C7 -62°; C3-O6-C7-C8 -175°; O6-C7-C8-C9 -110°	0.46
3	C1-C2-C3-O4 4°; C2-C3-O4-C5 -173°; C2-C3-O6-C7 -61°; C3-O6-C7-C8 -178°; O6-C7-C8-C9 137°	1.29
4	C1-C2-C3-O4 129°; C2-C3-O4-C5 -174°; C2-C3-O6-C7 77°; C3-O6-C7-C8 68°; O6-C7-C8-C9 63°	1.59
5	C1-C2-C3-O4 130°; C2-C3-O4-C5 -171°; C2-C3-O6-C7 80°; C3-O6-C7-C8 -178°; O6-C7-C8-C9 -67°	1.90

**C=C[C@@H](OC)OC/C=C/CCO**

conformer	shape	ΔE (kcal/mol)
1	C1-C2-C3-O4 -132°; C2-C3-O4-C5 62°; C2-C3-O6-C7 166°; C3-O6-C7-C8 -78°; O6-C7-C8-C9 118°	0.00
2	C1-C2-C3-O4 113°; C2-C3-O4-C5 -73°; C2-C3-O6-C7 154°; C3-O6-C7-C8 66°; O6-C7-C8-C9 -122°; hydrogen bond O12-H···O4 2.12 Å	0.36
3	C1-C2-C3-O4 24°; C2-C3-O4-C5 70°; C2-C3-O6-C7 169°; C3-O6-C7-C8 175°; O6-C7-C8-C9 -4°	0.73
4	C1-C2-C3-O4 -133°; C2-C3-O4-C5 63°; C2-C3-O6-C7 170°; C3-O6-C7-C8 -180°; O6-C7-C8-C9 -123°	1.15
5	C1-C2-C3-O4 113°; C2-C3-O4-C5 -78°; C2-C3-O6-C7 174°; C3-O6-C7-C8 -173°; O6-C7-C8-C9 -4°	1.18